Calculated isomers (gas phase, 298.15 K, from a machine-learned potential, ±0.2 kcal/mol)

**C7H11NO2**

| isomer | relative enthalpy (kcal/mol) |
| --- | --- |
| C=C(C)CC(=O)O/N=C/C | 0.0 |
| C=C(C)CC(=O)O/N=C\C | 0.6 |

**C14H26**

| isomer | relative enthalpy (kcal/mol) |
| --- | --- |
| CC[C@@H]1[C@@H]2CCC[C@@H]2C[C@H]1C(C)(C)C | 0.0 |
| CC[C@@H]1[C@@H]2CCC[C@@H]2C[C@@H]1C(C)(C)C | 5.3 |
| CC[C@@H]1[C@H]2CCC[C@@H]2C[C@@H]1C(C)(C)C | 12.1 |
| CC[C@@H]1[C@@H]2CCC[C@H]2C[C@@H]1C(C)(C)C | 12.3 |